**Deprotonation enthalpies of C=CC[SiH2]CC=O, computed (gas phase, 298.15 K, ±0.019 eV)**

| ion formed | atom | deprotonation enthalpy (eV) |
| --- | --- | --- |
| C=CC[SiH2][CH-]C=O | C | 15.204 |